Geometry (computed, isolated molecules, Å, at the energy minimum):

**C=Cc1ccc(-c2ccc(F)cc2)cc1, C14H11F**

26
C14H11F
C 0.53 -0.37 3.88
C 2.09 0.34 1.68
H -1.74 0.74 0.74
C 0.34 -0.50 -2.24
C 0.17 -0.04 0.13
C -0.01 -0.37 2.60
H -0.86 -0.57 -4.56
H -3.40 0.82 -3.54
C 0.75 -0.02 1.48
C 0.90 -0.48 -0.97
C 2.65 0.35 2.95
C -1.71 0.36 -1.36
C -2.70 0.34 -4.22
F 2.39 0.01 5.26
H -0.05 -0.64 4.74
C -1.15 0.38 -0.09
H -2.73 0.69 -1.49
H 0.93 -0.85 -3.08
H 2.69 0.63 0.83
C 1.86 -0.00 4.03
H 3.68 0.63 3.12
H -3.01 0.26 -5.25
C -1.51 -0.12 -3.82
H -1.04 -0.67 2.47
H 1.92 -0.83 -0.83
C -0.97 -0.08 -2.46

Rotational constants (GHz): 2.667, 0.237, 0.221

**C[C@@H](CS(C)(=O)=O)OC(=O)CCCl, C7H13ClO4S**

26
C7H13ClO4S
O 1.00 -0.92 -0.99
S -0.32 -0.49 2.28
H -1.44 -2.63 -3.48
H 0.79 2.96 -1.11
C 0.35 1.37 0.27
H -1.87 -0.38 -2.36
O -0.52 0.72 -0.68
H 0.13 -2.67 -2.65
O -1.10 -1.28 1.36
H 1.29 -2.08 2.70
H 1.68 -1.14 1.23
H -1.24 1.54 1.72
H -0.60 3.27 -0.07
C -0.21 1.18 1.67
C -1.20 -1.13 -1.96
C 1.33 -1.09 2.26
H 1.34 0.93 0.18
C -0.10 -0.46 -1.18
C -0.65 -2.03 -3.03
O -0.75 -0.38 3.65
H 0.39 1.73 2.39
H -1.75 -1.72 -1.22
C 0.40 2.84 -0.10
H 1.04 3.38 0.59
H 1.96 -0.44 2.87
Cl 0.07 -1.07 -4.36

Rotational constants (GHz): 1.150, 0.326, 0.286

**C[S@@](=O)COC(=O)/C=C\c1ccc(Cl)cc1, C11H11ClO3S**

27
C11H11ClO3S
O 0.52 1.10 -1.43
H 0.03 0.34 1.01
H -2.67 1.52 -3.03
C 1.08 -1.73 -0.48
Cl 3.66 1.09 4.11
C 0.25 -1.28 -1.44
C 2.95 -1.39 1.07
H 3.46 -2.20 0.58
C -0.14 0.12 -1.64
C 3.58 -0.74 2.13
H -4.73 0.30 -0.05
O -2.05 1.19 0.45
H 1.32 -2.79 -0.52
H -1.23 2.23 -2.22
C -4.12 0.38 -0.95
S -2.93 1.68 -0.64
C 2.90 0.29 2.78
C 1.03 0.04 1.31
O -1.40 0.18 -2.18
C -1.99 1.45 -2.19
H -3.58 -0.55 -1.12
H -4.74 0.65 -1.80
C 1.69 -1.00 0.63
H -0.19 -1.99 -2.13
H 1.12 1.47 2.90
C 1.63 0.68 2.38
H 4.56 -1.04 2.47

Rotational constants (GHz): 0.839, 0.200, 0.174

**C=CCCC(=O)/C=C(/O)C(C)C, C10H16O2**

28
C10H16O2
H 1.65 -2.29 3.33
H -0.78 2.26 -3.39
H 0.69 -1.62 1.17
C -0.43 0.01 1.85
H -2.63 -0.60 -1.62
C -0.81 -0.22 -0.62
C -1.11 0.30 0.72
C 0.82 -1.59 3.32
C -1.21 0.11 -3.10
C 1.02 1.21 -3.40
O -0.76 0.58 3.03
H 1.63 2.09 -3.55
H -2.01 0.12 -3.83
H 1.53 0.25 -3.32
H 2.02 0.36 0.72
H -0.10 -2.15 3.52
H -1.95 0.98 0.79
C 0.77 -0.89 1.97
H -1.49 1.19 2.89
H -2.27 1.10 -1.48
H -0.64 -0.82 -3.22
C -0.30 1.28 -3.32
O 0.17 -0.90 -0.88
H 2.91 -0.70 1.81
H 2.12 0.74 2.45
H 0.96 -0.88 4.13
C 2.03 -0.06 1.72
C -1.82 0.13 -1.70

Rotational constants (GHz): 1.748, 0.453, 0.412

**C=CCCC(=O)/C=C(\O)C(C)C, C10H16O2**

28
C10H16O2
O -2.18 0.18 1.07
H -0.78 -0.49 3.92
H 3.92 2.01 -4.66
H 2.22 0.99 -0.47
C 0.13 0.68 -0.46
H 2.12 1.67 -4.88
C 1.43 0.83 -1.21
H -3.37 -2.10 1.71
C -1.30 -1.71 2.20
C 1.42 1.95 -2.23
H -0.37 -2.27 2.23
H 1.16 2.88 -1.73
C 2.94 1.91 -4.22
H 1.66 -0.13 -1.68
C -2.43 -2.64 1.76
C 2.74 2.08 -2.91
H -2.54 -3.46 2.47
H 0.86 -1.07 0.64
H 0.63 1.77 -2.97
C -1.58 -1.14 3.59
H -1.93 0.86 0.39
H 3.59 2.32 -2.28
O -0.81 1.46 -0.66
H -2.51 -0.56 3.58
C 0.02 -0.41 0.50
H -2.23 -3.06 0.77
H -1.69 -1.95 4.31
C -1.12 -0.60 1.21

Rotational constants (GHz): 2.892, 0.308, 0.301

**CS[C@H]1C=C[C@@H](CC(C)=O)C=C1, C10H14OS**

26
C10H14OS
C -1.46 -2.13 0.73
H -1.74 1.55 -0.09
S -0.18 -3.44 0.63
H -0.88 -1.34 2.69
C 1.19 -2.50 -0.05
H 1.05 0.50 -0.67
H -2.31 -2.68 1.14
H 2.27 2.98 -1.48
C -0.84 0.22 1.28
H 0.93 -2.10 -1.03
C -1.60 -0.36 -1.01
O 0.06 3.15 0.73
C -1.04 0.71 -0.12
H 2.35 3.95 0.01
H -1.85 -0.06 -2.03
C -1.04 -1.05 1.66
H 2.02 -3.19 -0.14
H 1.47 -1.69 0.62
H 2.87 2.25 -0.00
H -0.53 0.95 2.01
C 0.26 1.26 -0.71
C 0.75 2.52 -0.04
C 2.15 2.97 -0.40
C -1.80 -1.62 -0.64
H 0.12 1.50 -1.77
H -2.20 -2.35 -1.34

Rotational constants (GHz): 1.574, 0.445, 0.413